Computed positions (Å) and forces (kJ/mol/Å, ±0.9), a distorted molecule. Atoms in the order of the SMILES, hydrogens last

**C=CCC(=N)C(=O)OC**

Energy above the relaxed shape: 664.1 kJ/mol

18
positions, forces
C -1.734 1.120 -1.607 -158.9 -605.8 991.5
C -1.981 0.337 -0.383 122.7 181.6 -492.3
C -1.099 0.513 0.845 -595.4 476.7 23.3
C -0.460 -0.675 1.183 407.3 156.8 -258.2
N -0.801 -1.354 2.122 38.8 -526.2 366.0
C 0.945 -0.892 0.522 -2191.9 2905.7 -584.1
O 1.501 -1.669 0.745 2143.4 -2839.6 668.3
O 1.320 0.393 -0.118 -60.6 -349.3 0.5
C 2.422 0.013 -0.882 530.1 453.0 134.6
H -1.097 1.810 -1.494 453.8 503.8 17.2
H -2.245 0.905 -2.366 -377.9 -127.4 -597.1
H -2.668 -0.525 -0.526 49.1 62.7 66.2
H -1.875 0.749 1.672 89.1 -81.0 -78.1
H -0.701 1.559 0.816 99.4 -144.6 -35.3
H -0.092 -2.211 2.232 -177.9 198.3 -23.2
H 2.734 1.037 -1.311 -60.3 -184.4 -58.1
H 3.430 -0.032 -0.184 -228.0 -64.5 -115.0
H 2.469 -0.840 -1.534 -82.8 -15.7 -26.3